Calculated vibrations (isolated molecules, harmonic)

**CN(c1cc(F)ccc1O)[C@H]1CNC[C@H]2CCOC[C@H]21, C15H21FN2O2**

Frequencies (harmonic, cm-1): 21, 33, 60, 115, 144, 152, 155, 181, 186, 222, 238, 268, 305, 328, 345, 367, 375, 389, 391, 419, 434, 462, 470, 494, 503, 543, 544, 607, 617, 634, 660, 682, 738, 762, 780, 805, 835, 837, 862, 882, 885, 937, 954, 954, 966, 970, 996, 1016, 1030, 1048, 1062, 1072, 1097, 1123, 1135, 1150, 1160, 1170, 1178, 1187, 1199, 1205, 1213, 1240, 1250, 1264, 1268, 1283, 1288, 1303, 1324, 1326, 1329, 1345, 1350, 1371, 1382, 1385, 1392, 1405, 1412, 1430, 1442, 1463, 1477, 1480, 1490, 1500, 1506, 1508, 1513, 1517, 1526, 1541, 1653, 1671, 2945, 2956, 2959, 2984, 2993, 3003, 3029, 3034, 3043, 3075, 3081, 3096, 3103, 3107, 3115, 3138, 3200, 3205, 3219, 3546, 3629
Zero-point energy: 9.587 eV
Entropy at 298.15 K (vibrations below 60 cm^-1 counted as 60): 547.0 J/(mol K)
Rotational constants (GHz): 0.724, 0.191, 0.176

**CN(c1cc(F)ccc1O)[C@H]1CNC[C@H]2CCOC[C@@H]21, C15H21FN2O2**

Frequencies (harmonic, cm-1): 35, 47, 60, 97, 104, 149, 154, 170, 184, 234, 251, 280, 298, 308, 330, 337, 357, 386, 396, 411, 417, 440, 462, 483, 504, 538, 550, 566, 571, 620, 636, 666, 731, 747, 787, 800, 822, 827, 861, 873, 889, 914, 920, 945, 964, 989, 994, 1018, 1042, 1054, 1079, 1086, 1107, 1133, 1138, 1146, 1155, 1168, 1179, 1184, 1201, 1203, 1215, 1232, 1242, 1263, 1274, 1291, 1306, 1314, 1316, 1328, 1336, 1353, 1361, 1373, 1377, 1386, 1392, 1401, 1406, 1419, 1425, 1461, 1475, 1482, 1490, 1494, 1499, 1500, 1504, 1519, 1528, 1542, 1647, 1671, 2986, 2989, 2992, 3002, 3009, 3020, 3026, 3030, 3045, 3078, 3080, 3085, 3090, 3094, 3114, 3138, 3207, 3217, 3224, 3510, 3716
Zero-point energy: 9.576 eV
Entropy at 298.15 K (vibrations below 60 cm^-1 counted as 60): 554.3 J/(mol K)
Rotational constants (GHz): 0.536, 0.240, 0.194

**CN(c1cc(N)cc([P@](C)C[Si](C)(C)C)c1)c1nccs1, C15H24N3PSSi**

Frequencies (harmonic, cm-1): 21, 32, 38, 40, 48, 64, 95, 101, 129, 146, 151, 164, 170, 177, 183, 192, 194, 207, 211, 219, 234, 239, 244, 260, 289, 294, 312, 321, 325, 353, 402, 446, 518, 521, 537, 566, 587, 591, 616, 618, 651, 658, 667, 676, 699, 702, 705, 709, 714, 743, 764, 767, 774, 801, 859, 862, 863, 867, 874, 875, 890, 891, 900, 907, 910, 991, 1012, 1053, 1076, 1087, 1112, 1116, 1151, 1152, 1158, 1192, 1269, 1283, 1285, 1287, 1293, 1319, 1332, 1344, 1350, 1384, 1410, 1450, 1455, 1456, 1460, 1467, 1468, 1469, 1471, 1476, 1476, 1489, 1508, 1516, 1536, 1558, 1635, 1641, 1667, 3005, 3022, 3023, 3024, 3025, 3026, 3060, 3104, 3105, 3106, 3108, 3110, 3114, 3115, 3119, 3125, 3162, 3164, 3184, 3192, 3225, 3264, 3571, 3675
Zero-point energy: 9.923 eV
Entropy at 298.15 K (vibrations below 60 cm^-1 counted as 60): 703.5 J/(mol K)
Rotational constants (GHz): 0.289, 0.199, 0.147

**CN(c1cc(OC(F)(F)F)ccn1)c1cccc2nc[nH]c12, C14H11F3N4O**

Frequencies (harmonic, cm-1): 19, 32, 42, 49, 65, 87, 106, 128, 187, 191, 225, 237, 263, 288, 311, 327, 360, 366, 436, 450, 469, 471, 506, 529, 568, 578, 616, 621, 641, 644, 656, 676, 699, 720, 750, 755, 807, 813, 816, 856, 864, 878, 907, 909, 948, 975, 979, 986, 1000, 1044, 1071, 1106, 1110, 1145, 1149, 1165, 1198, 1219, 1232, 1244, 1253, 1284, 1293, 1307, 1315, 1325, 1355, 1382, 1398, 1440, 1444, 1462, 1484, 1496, 1517, 1532, 1534, 1548, 1623, 1640, 1655, 1669, 3037, 3121, 3162, 3179, 3186, 3200, 3217, 3232, 3253, 3254, 3666
Zero-point energy: 6.568 eV
Entropy at 298.15 K (vibrations below 60 cm^-1 counted as 60): 573.9 J/(mol K)
Rotational constants (GHz): 0.376, 0.255, 0.183

**CN(c1cc(P(C)C)sn1)c1ccncc1C#Cc1nnsn1, C14H13N6PS2**

Frequencies (harmonic, cm-1): 17, 28, 39, 48, 51, 53, 61, 77, 110, 135, 141, 157, 163, 200, 207, 213, 226, 241, 271, 283, 302, 308, 346, 358, 377, 383, 434, 476, 507, 526, 540, 555, 578, 594, 606, 639, 660, 683, 700, 706, 730, 742, 765, 790, 817, 828, 832, 852, 854, 868, 877, 890, 925, 951, 969, 983, 998, 1016, 1038, 1072, 1104, 1146, 1166, 1173, 1210, 1212, 1236, 1264, 1302, 1318, 1332, 1346, 1353, 1426, 1432, 1444, 1464, 1466, 1471, 1478, 1481, 1485, 1490, 1515, 1536, 1564, 1589, 1630, 2299, 3032, 3034, 3035, 3119, 3122, 3123, 3130, 3134, 3159, 3177, 3181, 3206, 3214
Zero-point energy: 6.967 eV
Entropy at 298.15 K (vibrations below 60 cm^-1 counted as 60): 664.5 J/(mol K)
Rotational constants (GHz): 0.297, 0.161, 0.140

**CN(c1cc2ccccc2c(NN)n1)[C@H](B(O)O)S(=O)(=O)[C@@H]1CN1, C13H18BN5O4S**

Frequencies (harmonic, cm-1): 23, 28, 38, 76, 85, 92, 99, 106, 110, 132, 146, 151, 160, 193, 208, 214, 231, 247, 270, 292, 300, 303, 324, 346, 373, 402, 419, 437, 463, 498, 516, 527, 539, 543, 566, 573, 595, 625, 664, 667, 679, 701, 711, 755, 776, 800, 805, 815, 829, 856, 873, 879, 883, 893, 919, 960, 969, 983, 1000, 1005, 1033, 1043, 1059, 1078, 1097, 1123, 1126, 1133, 1148, 1150, 1159, 1164, 1173, 1183, 1207, 1225, 1259, 1261, 1292, 1299, 1306, 1336, 1336, 1347, 1360, 1367, 1394, 1415, 1436, 1455, 1480, 1485, 1488, 1499, 1505, 1515, 1531, 1551, 1626, 1637, 1670, 1683, 3001, 3046, 3120, 3145, 3172, 3179, 3186, 3193, 3196, 3209, 3219, 3247, 3465, 3490, 3544, 3601, 3714, 3846
Zero-point energy: 8.981 eV
Entropy at 298.15 K (vibrations below 60 cm^-1 counted as 60): 658.6 J/(mol K)
Rotational constants (GHz): 0.342, 0.168, 0.143